Conformers, computed (gas phase, atoms numbered as in the SMILES, hydrogens last, from a machine-learned potential, ±0.004 eV)

CP(C)[C@H]1CC[C@@H]2CCC[C@@H]21:

| conformer | shape | energy above the lowest (eV) |
| --- | --- | --- |
| 1 | C1-P2-C4-C5 74° | 0.000 |
| 2 | C1-P2-C4-C5 74° | 0.022 |
| 3 | C1-P2-C4-C5 -70° | 0.067 |
| 4 | C1-P2-C4-C5 55° | 0.071 |
| 5 | C1-P2-C4-C5 -44° | 0.078 |

CSc1ccc2ccc(S(C)(=O)=O)nc2c1:

| conformer | shape | energy above the lowest (eV) |
| --- | --- | --- |
| 1 | C1-S2-C3-C4 -178°; C8-C9-S10-C11 -141° | 0.000 |
| 2 | C1-S2-C3-C4 1°; C8-C9-S10-C11 173° | 0.074 |
| 3 | C1-S2-C3-C4 -57°; C8-C9-S10-C11 -142° | 0.096 |

CC(=O)O/C=C/C=C\[C@H]1CO1:

| conformer | shape | energy above the lowest (eV) |
| --- | --- | --- |
| 1 | C1-C2-O4-C5 -180°; C2-O4-C5-C6 179°; C5-C6-C7-C8 -179°; C7-C8-C9-C10 150° | 0.000 |
| 2 | C1-C2-O4-C5 -180°; C2-O4-C5-C6 178°; C5-C6-C7-C8 180°; C7-C8-C9-C10 -76° | 0.041 |
| 3 | C1-C2-O4-C5 -178°; C2-O4-C5-C6 -172°; C5-C6-C7-C8 -37°; C7-C8-C9-C10 137° | 0.095 |
| 4 | C1-C2-O4-C5 179°; C2-O4-C5-C6 179°; C5-C6-C7-C8 29°; C7-C8-C9-C10 61° | 0.168 |
| 5 | C1-C2-O4-C5 179°; C2-O4-C5-C6 -8°; C5-C6-C7-C8 179°; C7-C8-C9-C10 84° | 0.205 |

CCNCC#N:

| conformer | shape | energy above the lowest (eV) |
| --- | --- | --- |
| 1 | C1-C2-N3-C4 -178°; C2-N3-C4-C5 60° | 0.000 |
| 2 | C1-C2-N3-C4 70°; C2-N3-C4-C5 56° | 0.026 |
| 3 | C1-C2-N3-C4 -176°; C2-N3-C4-C5 -70° | 0.068 |
| 4 | C1-C2-N3-C4 -178°; C2-N3-C4-C5 177° | 0.076 |
| 5 | C1-C2-N3-C4 -68°; C2-N3-C4-C5 75° | 0.091 |

14
CCNCC#N conformer 1, 0.000 eV
C -2.0437 0.1222 0.2366
C -0.6600 -0.4068 -0.0783
N 0.3478 0.3543 0.6544
C 1.7041 -0.0588 0.3633
C 2.0865 0.0742 -1.0613
N 2.3353 0.2063 -2.1831
H -2.1466 1.1562 -0.0945
H -2.8033 -0.4665 -0.2737
H -2.2325 0.0859 1.3075
H -0.4867 -0.3837 -1.1616
H -0.5748 -1.4480 0.2388
H 0.2433 1.3398 0.4470
H 2.4023 0.5281 0.9569
H 1.8282 -1.1032 0.6480

14
CCNCC#N conformer 2, 0.026 eV
C 0.3487 -0.4732 1.6330
C 0.9785 0.0806 0.3685
N 0.4411 -0.5656 -0.8297
C -0.9357 -0.2250 -1.1266
C -1.1837 1.2287 -1.2608
N -1.3191 2.3737 -1.3522
H -0.7138 -0.2397 1.6917
H 0.8228 -0.0340 2.5089
H 0.4675 -1.5544 1.6751
H 2.0488 -0.1198 0.3771
H 0.8502 1.1699 0.3381
H 1.0168 -0.3290 -1.6259
H -1.5883 -0.6040 -0.3425
H -1.2338 -0.7082 -2.0546

14
CCNCC#N conformer 3, 0.068 eV
C -1.8029 0.3030 -0.9556
C -0.3508 -0.0241 -0.6785
N -0.0094 0.3258 0.6965
C 1.3960 0.1285 0.9976
C 1.7193 -1.3046 1.0469
N 1.9849 -2.4290 1.0654
H -2.4503 -0.2240 -0.2582
H -2.0753 0.0168 -1.9694
H -1.9870 1.3730 -0.8504
H 0.2982 0.4909 -1.4012
H -0.1769 -1.0941 -0.7994
H -0.2395 1.2961 0.8660
H 1.6193 0.5541 1.9743
H 2.0743 0.5876 0.2661

14
CCNCC#N conformer 4, 0.076 eV
C -1.9898 -0.7116 -0.2981
C -0.8708 0.3092 -0.2902
N 0.3955 -0.3335 0.0388
C 1.4822 0.6268 0.1051
C 2.7282 -0.0289 0.5123
N 3.7047 -0.5397 0.8595
H -1.7771 -1.5011 -1.0156
H -2.9360 -0.2430 -0.5612
H -2.1048 -1.1669 0.6859
H -1.1103 1.1268 0.4045
H -0.7651 0.7557 -1.2807
H 0.3132 -0.8103 0.9285
H 1.2987 1.4595 0.7970
H 1.6314 1.0572 -0.8857

O/N=C/n1ccnc1:

| conformer | shape | energy above the lowest (eV) |
| --- | --- | --- |
| 1 | H9-O1-N2-C3 -180°; N2-C3-N4-C5 1° | 0.000 |
| 2 | H9-O1-N2-C3 180°; N2-C3-N4-C5 180° | 0.035 |

13
O/N=C/n1ccnc1 conformer 1, 0.000 eV
O 2.1129 1.6847 1.7903
N 1.5262 0.5909 1.1424
C 0.4711 0.9677 0.5420
N -0.2875 0.0518 -0.1731
C -0.0653 -1.3024 -0.3327
C -1.0854 -1.7411 -1.1219
N -1.9339 -0.7026 -1.4574
C -1.4273 0.3485 -0.8755
H 2.8871 1.2920 2.1984
H 0.1109 1.9897 0.5504
H 0.7766 -1.7879 0.1222
H -1.2646 -2.7416 -1.4712
H -1.8210 1.3502 -0.9137

13
O/N=C/n1ccnc1 conformer 2, 0.035 eV
O 1.0072 -2.5766 -1.7454
N 0.6277 -1.8769 -0.5944
C 0.3446 -0.6763 -0.9011
N -0.0674 0.2177 0.0804
C -0.3962 1.5434 -0.1369
C -0.7513 2.0356 1.0815
N -0.6526 1.0542 2.0486
C -0.2436 -0.0149 1.4203
H 1.1976 -3.4523 -1.4030
H 0.4028 -0.2899 -1.9116
H -0.3437 1.9840 -1.1154
H -1.0714 3.0324 1.3244
H -0.0537 -0.9805 1.8526

CC(=O)c1cc(OCc2cc(C(N)N)no2)c(N)cc1CO:

| conformer | shape | energy above the lowest (eV) |
| --- | --- | --- |
| 1 | C1-C2-C4-C5 -14°; C5-C6-O7-C8 -3°; C6-O7-C8-C9 -66°; O7-C8-C9-C10 -39°; C10-C11-C12-N13 74°; hydrogen bond O22-H···O3 1.94 Å | 0.000 |
| 2 | C1-C2-C4-C5 15°; C5-C6-O7-C8 -92°; C6-O7-C8-C9 60°; O7-C8-C9-C10 -113°; C10-C11-C12-N13 -155°; hydrogen bond O22-H···O3 1.94 Å | 0.031 |
| 3 | C1-C2-C4-C5 -15°; C5-C6-O7-C8 -72°; C6-O7-C8-C9 -63°; O7-C8-C9-C10 107°; C10-C11-C12-N13 176°; hydrogen bond O22-H···O3 1.94 Å | 0.036 |
| 4 | C1-C2-C4-C5 6°; C5-C6-O7-C8 -97°; C6-O7-C8-C9 76°; O7-C8-C9-C10 -90°; C10-C11-C12-N13 75° | 0.141 |
| 5 | C1-C2-C4-C5 2°; C5-C6-O7-C8 -93°; C6-O7-C8-C9 64°; O7-C8-C9-C10 -100°; C10-C11-C12-N13 61° | 0.156 |